**Enthalpies of isomers, calculated (gas phase, 298.15 K)**

C9H15NO2 (±0.9 kJ/mol)

isomer,enthalpy above the lowest of these (kJ/mol)
C=C(CO/C=C\[C@H]1CO1)N(C)C,0
C=C(CO/C=C/[C@H]1CO1)N(C)C,2

C6H4N2O2 (±1.9 kJ/mol)

isomer,enthalpy above the lowest of these (kJ/mol)
N#CCC(=O)C(=O)CC#N,0
C#Cc1cc(C(N)=O)no1,140
C#Cc1nnoc1C(C)=O,247

C18H36N2O2S2 (±1.4 kJ/mol)

isomer,enthalpy above the lowest of these (kJ/mol)
CC(C)[C@H](C(C)(C)C)C(C)(C)[C@H]1CS[C@@H]2CN[C@@H](S(N)(=O)=O)C[C@@H]21,0
CC(C)[C@H](C(C)(C)C)C(C)(C)[C@H]1CS[C@@H]2CN[C@@H](S(N)(=O)=O)C[C@H]21,29
CC(C)[C@H](C(C)(C)C)C(C)(C)[C@H]1CS[C@H]2CN[C@H](S(N)(=O)=O)C[C@@H]12,31
CC(C)[C@H](C(C)(C)C)C(C)(C)[C@H]1CS[C@@H]2CN[C@H](S(N)(=O)=O)C[C@H]21,31